Conformers, computed (gas phase, atoms numbered as in the SMILES, hydrogens last, ±0.1 kcal/mol):

**CC(=O)c1cc(-c2ccccc2)cc(F)n1**

conformer	shape	ΔE (kcal/mol)
1	C1-C2-C4-C5 179°; C5-C6-C7-C8 -36°	0.00
2	C1-C2-C4-C5 6°; C5-C6-C7-C8 37°	5.50

**COC(=O)/C(C)=C\S**

conformer	shape	ΔE (kcal/mol)
1	C1-O2-C3-O4 0°; O2-C3-C5-C6 -1°; C5-C7-S8-H16 0°	0.00
2	C1-O2-C3-O4 0°; O2-C3-C5-C6 179°; C5-C7-S8-H16 -179°	1.85

**C#Cc1cc(O)cc(CC(N)=O)c1C(F)F**

conformer	shape	ΔE (kcal/mol)
1	C4-C5-O6-H19 -178°; C7-C8-C9-C10 -65°; C8-C9-C10-N11 -93°; C9-C10-N11-H23 171°; C8-C13-C14-F15 -58°	0.00
2	C4-C5-O6-H19 0°; C7-C8-C9-C10 66°; C8-C9-C10-N11 90°; C9-C10-N11-H23 -172°; C8-C13-C14-F15 -59°	0.85

**OCCCC(=S)OC(F)(F)F**

conformer	shape	ΔE (kcal/mol)
1	H12-O1-C2-C3 -81°; O1-C2-C3-C4 55°; C2-C3-C4-C5 56°; C3-C4-C5-S6 -103°; C4-C5-O7-C8 -177°	0.00
2	H12-O1-C2-C3 -171°; O1-C2-C3-C4 62°; C2-C3-C4-C5 63°; C3-C4-C5-S6 -118°; C4-C5-O7-C8 -179°	0.83
3	H12-O1-C2-C3 -179°; O1-C2-C3-C4 -62°; C2-C3-C4-C5 180°; C3-C4-C5-S6 103°; C4-C5-O7-C8 176°	0.88
4	H12-O1-C2-C3 69°; O1-C2-C3-C4 60°; C2-C3-C4-C5 -176°; C3-C4-C5-S6 -102°; C4-C5-O7-C8 -175°	1.10
5	H12-O1-C2-C3 -168°; O1-C2-C3-C4 69°; C2-C3-C4-C5 -63°; C3-C4-C5-S6 128°; C4-C5-O7-C8 177°	1.32

**C#C[C@H]1[C@@H](C(=O)OC)O[C@H](C(=O)O)[C@](C)(CO)[C@@H]1B(O)O**

conformer	shape	ΔE (kcal/mol)
1	C3-C4-C5-O6 72°; C4-C5-O7-C8 175°; O9-C10-C11-O12 -179°; C10-C11-O13-H29 3°; C10-C14-C16-O17 -76°; C2 on C3 equatorial; C5 on C4 axial; C11 on C10 equatorial; C15 on C14 equatorial; C16 on C14 axial; B19 on C18 equatorial; hydrogen bond O13-H···O9 1.86 Å; hydrogen bond O20-H···O17 1.99 Å	0.00
2	C3-C4-C5-O6 -126°; C4-C5-O7-C8 -178°; O9-C10-C11-O12 -35°; C10-C11-O13-H29 178°; C10-C14-C16-O17 -69°; C2 on C3 equatorial; C5 on C4 axial; C11 on C10 equatorial; C15 on C14 equatorial; C16 on C14 axial; B19 on C18 equatorial; hydrogen bond O20-H···O17 2.06 Å	3.93
3	C3-C4-C5-O6 -117°; C4-C5-O7-C8 -180°; O9-C10-C11-O12 -38°; C10-C11-O13-H29 178°; C10-C14-C16-O17 172°; C2 on C3 equatorial; C5 on C4 axial; C11 on C10 equatorial; C15 on C14 equatorial; C16 on C14 axial; B19 on C18 equatorial; hydrogen bond O20-H···O17 1.72 Å	6.31
4	C3-C4-C5-O6 67°; C4-C5-O7-C8 177°; O9-C10-C11-O12 152°; C10-C11-O13-H29 -180°; C10-C14-C16-O17 180°; C2 on C3 equatorial; C5 on C4 axial; C11 on C10 equatorial; C15 on C14 equatorial; C16 on C14 axial; B19 on C18 equatorial; hydrogen bond O17-H···O21 2.27 Å	6.66
5	C3-C4-C5-O6 115°; C4-C5-O7-C8 178°; O9-C10-C11-O12 153°; C10-C11-O13-H29 180°; C10-C14-C16-O17 -173°	10.35

**C#C[C@H]1[C@@H](C(=O)OC)O[C@@H](C(=O)O)[C@@](C)(CO)[C@@H]1B(O)O**

conformer	shape	ΔE (kcal/mol)
1	C3-C4-C5-O6 -63°; C4-C5-O7-C8 -178°; O9-C10-C11-O12 28°; C10-C11-O13-H29 -178°; C10-C14-C16-O17 -72°; C2 on C3 axial; C5 on C4 equatorial; C11 on C10 equatorial; C15 on C14 equatorial; C16 on C14 axial; B19 on C18 axial; hydrogen bond O17-H···O12 2.14 Å	0.00
2	C3-C4-C5-O6 72°; C4-C5-O7-C8 175°; O9-C10-C11-O12 32°; C10-C11-O13-H29 -178°; C10-C14-C16-O17 171°; hydrogen bond O21-H···O17 1.92 Å	0.20
3	C3-C4-C5-O6 -62°; C4-C5-O7-C8 -178°; O9-C10-C11-O12 -155°; C10-C11-O13-H29 -178°; C10-C14-C16-O17 -68°; C2 on C3 axial; C5 on C4 equatorial; C11 on C10 equatorial; C15 on C14 equatorial; C16 on C14 axial; B19 on C18 axial	0.80
4	C3-C4-C5-O6 -63°; C4-C5-O7-C8 -178°; O9-C10-C11-O12 -161°; C10-C11-O13-H29 -11°; C10-C14-C16-O17 -73°; C2 on C3 axial; C5 on C4 equatorial; C11 on C10 equatorial; C15 on C14 equatorial; C16 on C14 axial; B19 on C18 axial; hydrogen bond O13-H···O9 1.88 Å	1.25
5	C3-C4-C5-O6 -111°; C4-C5-O7-C8 -177°; O9-C10-C11-O12 -154°; C10-C11-O13-H29 175°; C10-C14-C16-O17 -70°	5.86